Geometry and vibrations (calculated, gas phase, Å, at the energy minimum):

COC(C[C@@H]1CO1)(OC)c1cccs1, C10H14O3S:

28
COC(C[C@@H]1CO1)(OC)c1cccs1 C10H14O3S
H 1.9304 -1.6382 1.9615
C 0.0513 0.2872 -0.9673
H 2.5663 0.0172 -1.4794
H 0.0119 1.7271 1.3520
C 2.8475 -0.2591 -0.4625
H -0.9279 -1.5141 -1.5983
O 1.9725 0.3263 0.4926
H 1.0428 -3.1091 1.5050
C -2.5651 1.1265 0.9401
O -2.3604 1.1903 2.3565
H -1.7163 -0.2041 -3.7593
H 0.4053 0.4172 2.4506
H 0.2523 -1.8737 2.5004
O 0.4927 -1.4754 0.4680
H -3.5029 0.6817 0.6345
H -1.7812 -0.7474 1.7410
H 2.8523 -1.3457 -0.3782
H -0.8463 2.2740 -3.7269
C 0.9568 -2.0416 1.6838
C -0.6962 -0.4831 -1.8108
C -1.1200 0.2263 -2.9700
C -1.5493 0.3007 1.5856
C -0.6833 1.5193 -2.9765
C 0.6280 -0.0755 0.3780
S 0.2465 1.8814 -1.5834
H 3.8355 0.1311 -0.2397
C -0.0932 0.6545 1.5103
H -2.2501 2.0060 0.3923

Harmonic vibrations (cm^-1): 37, 56, 65, 100, 108, 129, 142, 156, 172, 228, 264, 281, 308, 342, 365, 392, 442, 460, 512, 579, 636, 677, 714, 720, 765, 823, 856, 860, 873, 876, 922, 926, 987, 1028, 1054, 1076, 1093, 1100, 1113, 1131, 1159, 1177, 1180, 1187, 1189, 1207, 1224, 1239, 1261, 1291, 1309, 1343, 1385, 1456, 1470, 1477, 1482, 1491, 1497, 1509, 1517, 1528, 1536, 1580, 3028, 3034, 3066, 3100, 3103, 3113, 3115, 3139, 3146, 3152, 3209, 3218, 3241, 3253
Zero-point energy: 142.9 kcal/mol
Entropy at 298.15 K (vibrations below 60 cm^-1 counted as 60): 505.2 J/(mol K)
Rotational constants (GHz): 0.718, 0.618, 0.431

O=C1[C@@H](CCl)CC[C@H]1C1CCC1, C10H15ClO:

27
O=C1[C@@H](CCl)CC[C@H]1C1CCC1 C10H15ClO
O 2.1407 0.1936 -1.0588
C -1.4082 1.8644 1.1639
H -2.2613 1.4037 1.6573
C -0.2555 0.9499 0.6885
C 0.7365 2.0485 1.1299
Cl 1.4173 -4.3637 -1.0264
H -0.3007 1.3793 -1.4019
H -1.7627 2.4865 0.3407
H -0.3293 2.2041 3.0370
C -0.3786 2.6207 2.0324
H -0.1735 0.0880 1.3572
C -0.7297 -1.8834 -0.7314
H -0.4725 3.7015 2.1003
C 1.7438 -2.6453 -0.6552
H -2.2688 -0.3315 -0.4852
H 2.7295 -2.4110 -1.0431
H 1.7542 -2.5568 0.4288
H -1.2661 -2.7222 -1.1670
H -1.6306 -0.4939 -2.1176
C -0.2577 0.4943 -0.7648
C 0.6942 -1.7501 -1.2647
H 0.9577 2.7161 0.2974
H -0.7001 -2.0369 0.3503
C -1.3638 -0.5244 -1.0598
H 0.6867 -1.8977 -2.3506
C 1.0267 -0.2730 -1.0458
H 1.6717 1.7393 1.5888

Harmonic vibrations (cm^-1): 26, 58, 86, 112, 130, 152, 182, 236, 276, 346, 373, 377, 537, 557, 598, 632, 668, 762, 773, 789, 836, 855, 893, 917, 938, 945, 955, 969, 987, 1031, 1034, 1080, 1091, 1113, 1135, 1159, 1193, 1203, 1208, 1228, 1251, 1258, 1261, 1271, 1275, 1286, 1294, 1301, 1321, 1333, 1346, 1379, 1391, 1482, 1491, 1493, 1498, 1511, 1517, 1786, 3019, 3029, 3043, 3048, 3052, 3066, 3069, 3070, 3088, 3104, 3114, 3126, 3126, 3138, 3160
Zero-point energy: 146.4 kcal/mol
Entropy at 298.15 K (vibrations below 60 cm^-1 counted as 60): 455.2 J/(mol K)
Rotational constants (GHz): 1.762, 0.392, 0.366

COc1c(S)cc2[nH]cnc2c1NN, C8H10N4OS:

24
COc1c(S)cc2[nH]cnc2c1NN C8H10N4OS
H -0.4162 2.8782 -1.7771
H -2.8426 2.1449 -0.9230
N 1.2169 0.9439 1.3854
H 2.5630 -0.2864 2.1238
S -2.8663 1.1005 -1.7581
H -2.1286 -1.6544 -1.8660
N 0.0538 -3.0921 -0.6279
C -0.6766 0.8822 -0.0934
H 1.6821 -4.1092 0.3124
C -1.5665 0.2190 -0.9578
C -1.4371 -1.1403 -1.2145
C -0.3820 -1.7850 -0.5784
C 0.3596 0.2204 0.5694
C 0.5088 -1.1511 0.2998
H -0.2266 4.0672 -0.4636
H 0.8135 1.8230 1.6674
C 1.1507 -3.1815 0.1832
H 0.9896 2.7832 -0.6841
H -0.3482 -3.8360 -1.1661
O -0.8316 2.2318 0.1545
N 1.4638 -2.0541 0.7591
N 1.8284 0.3018 2.4942
H 1.1617 -0.3387 2.9154
C -0.0696 3.0327 -0.7547

Harmonic vibrations (cm^-1): 71, 100, 114, 120, 172, 182, 195, 225, 238, 252, 278, 326, 344, 367, 378, 423, 448, 501, 557, 598, 640, 650, 713, 745, 770, 785, 808, 833, 862, 924, 944, 1000, 1007, 1084, 1108, 1139, 1188, 1193, 1220, 1231, 1274, 1297, 1340, 1346, 1372, 1416, 1437, 1484, 1501, 1502, 1516, 1534, 1540, 1628, 1669, 1702, 2711, 3028, 3104, 3148, 3201, 3254, 3451, 3561, 3590, 3684
Zero-point energy: 115.8 kcal/mol
Entropy at 298.15 K (vibrations below 60 cm^-1 counted as 60): 472.4 J/(mol K)
Rotational constants (GHz): 0.889, 0.545, 0.353

C#CCC[C@@H](O)[C@@H](O)[SiH3], C6H12O2Si:

21
C#CCC[C@@H](O)[C@@H](O)[SiH3] C6H12O2Si
H -0.8332 0.8311 1.1027
O 0.6728 -0.8054 -1.4168
C -2.1988 -1.5091 -0.9783
H -2.9110 -0.2337 0.5035
H -1.0538 1.0075 -0.6296
H 3.1441 2.1077 1.9071
C 0.5262 -0.3295 -0.0806
O 1.5604 1.7208 -0.8602
H 1.4495 1.2932 -1.7161
C -2.3575 -2.1344 -1.9978
H 0.6823 -1.1554 0.6261
H 1.7119 0.4045 2.8251
C 1.6674 0.6632 0.0901
Si 1.8262 1.4594 1.7943
C -1.9815 -0.7445 0.2509
H 0.7616 2.4567 2.0101
H -2.5083 -2.6882 -2.8911
H -0.1257 -1.2797 -1.6697
C -0.8481 0.2836 0.1584
H -1.7739 -1.4425 1.0642
H 2.5894 0.0946 -0.0924

Harmonic vibrations (cm^-1): 31, 79, 114, 135, 156, 188, 216, 262, 304, 338, 384, 408, 432, 468, 532, 550, 640, 648, 663, 720, 780, 826, 855, 935, 939, 958, 967, 973, 1049, 1086, 1093, 1118, 1192, 1223, 1261, 1274, 1322, 1352, 1372, 1390, 1403, 1448, 1479, 1485, 2169, 2239, 2262, 2272, 2976, 2988, 3045, 3052, 3089, 3111, 3460, 3775, 3783
Zero-point energy: 104.7 kcal/mol
Entropy at 298.15 K (vibrations below 60 cm^-1 counted as 60): 435.6 J/(mol K)
Rotational constants (GHz): 2.773, 0.702, 0.617

CC(=O)NCC(=O)/C=C(/O)c1ccc(Cl)cc1, C12H12ClNO3:

29
CC(=O)NCC(=O)/C=C(/O)c1ccc(Cl)cc1 C12H12ClNO3
C -1.0231 -1.6386 1.1927
C 3.4708 0.0316 -2.6653
H 3.9558 1.2193 -4.3545
Cl -4.4214 3.0665 2.6142
O 0.2810 0.5416 -0.3431
H -2.3165 0.0344 -0.5119
H 4.9783 1.4961 -2.9526
C -2.4582 0.3001 0.5246
O 4.0276 -1.0345 -2.8718
C 3.9532 1.3252 -3.2723
C -3.2620 1.3788 0.8584
C -1.8273 -0.4448 1.5202
C 1.8291 -1.0308 -1.2274
C -2.8043 0.9929 3.2042
H -3.7577 1.9572 0.0935
H 0.4400 -2.7161 0.1927
C -3.4247 1.7178 2.1969
H -2.1765 -2.5997 2.3540
N 2.3756 0.1234 -1.8747
H -1.5129 -0.6576 3.6376
H 3.3405 2.1795 -2.9940
H -2.9373 1.2788 4.2367
H 2.5692 -1.5156 -0.5847
C -2.0124 -0.0953 2.8593
C 0.0002 -1.7356 0.3205
H 1.9207 1.0004 -1.6834
H 1.5191 -1.7869 -1.9540
C 0.6320 -0.6259 -0.3904
O -1.3589 -2.7622 1.8746

Harmonic vibrations (cm^-1): 16, 29, 38, 49, 50, 66, 88, 134, 166, 173, 199, 230, 252, 274, 312, 332, 410, 424, 439, 451, 476, 496, 557, 564, 620, 628, 646, 648, 672, 729, 748, 787, 843, 852, 857, 950, 971, 986, 989, 998, 1013, 1035, 1062, 1074, 1121, 1124, 1160, 1191, 1199, 1241, 1242, 1266, 1290, 1318, 1330, 1376, 1408, 1428, 1445, 1482, 1486, 1498, 1532, 1548, 1611, 1644, 1678, 1733, 1750, 3029, 3057, 3059, 3146, 3147, 3182, 3183, 3208, 3216, 3222, 3621, 3811
Zero-point energy: 139.1 kcal/mol
Entropy at 298.15 K (vibrations below 60 cm^-1 counted as 60): 565.1 J/(mol K)
Rotational constants (GHz): 0.785, 0.160, 0.137

CC(=O)NCC(=O)/C=C(\O)c1ccc(Cl)cc1, C12H12ClNO3:

29
CC(=O)NCC(=O)/C=C(\O)c1ccc(Cl)cc1 C12H12ClNO3
H 6.3555 0.4068 -1.5054
H -5.9052 1.0854 -0.1903
O -1.5509 -0.0051 -1.7203
C -0.1679 -0.0031 0.1814
H -0.6392 -0.0892 -2.1000
H -0.0683 0.0819 1.2509
C -3.8135 0.6047 -0.3438
O 0.9884 -0.2125 -1.8573
O 4.9930 -0.2881 0.7580
C -2.7414 -0.0603 1.7080
H -3.7588 0.7963 -1.4046
C 1.0167 -0.1390 -0.6191
H 5.3046 -0.6208 -2.4981
C 2.3407 -0.1862 0.1030
H -1.8722 -0.4061 2.2480
C -1.4015 0.0526 -0.4039
H -4.0047 -0.1173 3.4471
C 5.7380 -0.4886 -1.5096
H 2.4530 0.7218 0.7015
C -5.0152 0.7664 0.3309
H 6.3780 -1.3355 -1.2767
C -5.0667 0.5100 1.6944
C 4.6999 -0.3597 -0.4240
H 2.3304 -1.0171 0.8132
Cl -6.5598 0.7039 2.5409
N 3.4109 -0.3212 -0.8400
C -3.9383 0.0921 2.3902
C -2.6639 0.1996 0.3377
H 3.1583 -0.3717 -1.8121

Harmonic vibrations (cm^-1): 18, 34, 36, 46, 51, 74, 115, 126, 157, 180, 189, 231, 288, 304, 323, 374, 412, 441, 464, 475, 485, 530, 575, 629, 639, 643, 663, 687, 740, 750, 790, 840, 847, 860, 928, 958, 974, 992, 998, 1003, 1014, 1033, 1062, 1091, 1122, 1127, 1149, 1200, 1204, 1244, 1262, 1296, 1308, 1330, 1374, 1401, 1408, 1436, 1474, 1481, 1487, 1500, 1530, 1548, 1614, 1642, 1652, 1683, 1742, 3032, 3060, 3060, 3145, 3152, 3201, 3210, 3218, 3221, 3225, 3234, 3632
Zero-point energy: 139.6 kcal/mol
Entropy at 298.15 K (vibrations below 60 cm^-1 counted as 60): 556.1 J/(mol K)
Rotational constants (GHz): 1.594, 0.118, 0.110